Distorted molecules, computed positions (Å) and forces (eV/Å, ±0.009). Atoms in the order of the SMILES, hydrogens last

**C#CCC(=O)C(=O)C#CC**

Energy above the relaxed shape: 7.121 eV

C1: at (-3.349, -1.319, 2.724); force (8.677, 2.416, -18.699)
C2: at (-2.824, -0.931, 1.460); force (-6.152, -4.082, 14.071)
C3: at (-2.385, -1.034, 0.190); force (3.211, 8.452, 3.923)
C4: at (-0.910, -0.403, 0.200); force (3.831, 4.361, 5.878)
O5: at (-0.383, 0.111, 1.326); force (-2.666, -2.759, -5.250)
C6: at (-0.022, -0.122, -1.010); force (-5.786, -2.902, -6.243)
O7: at (-0.592, -0.385, -2.207); force (0.870, 0.536, 4.461)
C8: at (1.212, 0.372, -1.223); force (5.631, 2.124, 2.140)
C9: at (2.364, 0.832, -1.106); force (-4.338, -0.317, 1.034)
C10: at (3.608, 1.440, -0.806); force (1.625, 1.892, -7.075)
H11: at (-3.776, -1.276, 3.525); force (-4.544, 0.635, 8.782)
H12: at (-2.083, -1.718, -0.296); force (2.064, -10.623, -5.823)
H13: at (-2.851, -0.375, -0.382); force (-2.433, 2.674, -3.024)
H14: at (3.817, 2.603, -0.951); force (-1.341, -2.261, -0.293)
H15: at (4.193, 0.909, -1.725); force (-0.138, 1.455, 2.229)
H16: at (4.082, 1.302, 0.051); force (1.492, -1.601, 3.889)

**C=C[C@H](C#N)OC/C=C\N**

Energy above the relaxed shape: 0.434 eV

C1: at (1.194, 0.873, 3.141); force (-0.008, -0.008, -0.002)
C2: at (1.273, 1.136, 1.840); force (0.024, 0.020, 0.027)
C3: at (0.521, 0.412, 0.767); force (-0.021, -0.029, -0.010)
C4: at (-0.300, -0.700, 1.303); force (-0.031, -0.021, -0.012)
N5: at (-0.965, -1.583, 1.645); force (0.025, 0.033, -0.004)
O6: at (1.454, -0.065, -0.170); force (-0.015, -0.005, -0.020)
C7: at (0.857, -0.702, -1.316); force (0.035, -0.033, 0.006)
C8: at (-0.070, 0.176, -2.082); force (-0.025, 0.026, 0.007)
C9: at (-1.403, 0.019, -2.144); force (-0.061, 0.038, -0.119)
N10: at (-2.163, -0.976, -1.561); force (-3.126, 3.927, -6.242)
H11: at (1.761, 1.451, 3.855); force (0.002, 0.003, -0.002)
H12: at (0.566, 0.080, 3.524); force (0.002, 0.008, -0.005)
H13: at (1.912, 1.924, 1.464); force (-0.007, -0.004, 0.001)
H14: at (-0.181, 1.097, 0.276); force (0.003, 0.000, 0.004)
H15: at (1.715, -0.986, -1.921); force (-0.003, 0.004, 0.000)
H16: at (0.362, -1.623, -0.993); force (-0.016, 0.008, 0.010)
H17: at (0.363, 0.990, -2.647); force (-0.010, -0.012, 0.015)
H18: at (-1.978, 0.696, -2.763); force (0.030, -0.002, 0.009)
H19: at (-1.827, -1.396, -0.857); force (3.167, -3.964, 6.449)
H20: at (-3.138, -0.767, -1.455); force (0.035, 0.015, -0.111)

**CC#CC[C@H](C#N)C=O**

Energy above the relaxed shape: 4.624 eV

C1: at (3.101, 0.818, 0.124); force (9.163, 0.081, 1.397)
C2: at (1.779, 0.744, 0.020); force (3.445, -0.885, 0.756)
C3: at (0.695, 1.107, -0.018); force (-12.039, -0.667, -0.299)
C4: at (-0.869, 0.717, -0.035); force (7.233, -3.195, 6.709)
C5: at (-1.374, -0.702, 0.073); force (0.826, 2.676, -3.576)
C6: at (-0.704, -1.543, -0.952); force (-3.186, 3.503, 4.784)
N7: at (-0.643, -2.191, -1.854); force (1.193, -3.668, -4.926)
C8: at (-2.923, -0.644, 0.290); force (6.201, -10.783, -3.973)
O9: at (-3.566, 0.242, 0.390); force (-5.927, 9.290, 1.732)
H10: at (3.664, 0.843, 1.206); force (-2.064, -0.053, -2.011)
H11: at (3.541, 1.827, -0.328); force (-0.813, -2.447, 0.366)
H12: at (3.575, -0.155, -0.276); force (-0.253, 1.797, -0.052)
H13: at (-1.203, 1.102, -0.774); force (-4.239, 4.724, -9.550)
H14: at (-1.284, 1.223, 0.734); force (-1.255, 1.687, 2.613)
H15: at (-1.077, -1.029, 0.934); force (1.971, -2.200, 5.312)
H16: at (-3.310, -1.683, 0.097); force (-0.255, 0.141, 0.718)